Conformers of C=Cc1cccc(NC(=O)CBr)c1 (calculated, gas phase, atoms numbered as in the SMILES, hydrogens last, ±0.1 kcal/mol)

conformer,shape,energy above the lowest (kcal/mol)
1,C1-C2-C3-C4 -179°; C6-C7-N8-C9 179°; C7-N8-C9-O10 0°; N8-C9-C11-Br12 1°,0.00
2,C1-C2-C3-C4 7°; C6-C7-N8-C9 180°; C7-N8-C9-O10 0°; N8-C9-C11-Br12 -1°,0.28
3,C1-C2-C3-C4 -10°; C6-C7-N8-C9 0°; C7-N8-C9-O10 0°; N8-C9-C11-Br12 -2°,0.32
4,C1-C2-C3-C4 -169°; C6-C7-N8-C9 1°; C7-N8-C9-O10 1°; N8-C9-C11-Br12 0°,0.34